Enthalpies of homolysis, computed (isolated molecules, 298.15 K, ±0.4 kcal/mol)

C=CC(C=O)B(O)O

bond: radicals formed; enthalpy of homolysis (kcal/mol)
B-O: C=CC([B]O)C=O + hydroxyl radical, [OH]; 150.3
O-H: C=CC(C=O)B([O])O + hydrogen atom, [H]; 115.4
C-H: [CH]=CC(C=O)B(O)O + hydrogen atom, [H]; 111.2
C-H: C=[C]C(C=O)B(O)O + hydrogen atom, [H]; 108.0
C-H: C=CC([C]=O)B(O)O + hydrogen atom, [H]; 90.1
C-C: vinyl radical, [CH]=C + O=C[CH]B(O)O; 88.2
C-B: C=C[CH]C=O + O[B]O; 85.3
C-H: C=C[C](C=O)B(O)O + hydrogen atom, [H]; 76.6
C-C: C=C[CH]B(O)O + formyl radical, [CH]=O; 67.2

CSC1CC1C(C)(C)C

C-H: CSC1[CH]C1C(C)(C)C + hydrogen atom, [H]; 108.5
C-H: CSC1C[C]1C(C)(C)C + hydrogen atom, [H]; 105.6
C-H: [CH2]C(C)(C)C1CC1SC + hydrogen atom, [H]; 102.1
C-H: CS[C]1CC1C(C)(C)C + hydrogen atom, [H]; 99.0
C-C: CSC1[CH]C1 + tert-butyl radical, C[C](C)C; 95.4
C-H: [CH2]SC1CC1C(C)(C)C + hydrogen atom, [H]; 94.0
C-C: CSC1CC1[C](C)C + methyl radical, [CH3]; 84.9
C-S: C[S] + CC(C)(C)C1[CH]C1; 82.4
C-S: methyl radical, [CH3] + CC(C)(C)C1CC1[S]; 70.1

[C-]#[N+]CBr

C-H: [C-]#[N+][CH]Br + hydrogen atom, [H]; 92.6
C-Br: [C-]#[N+][CH2] + bromine atom, [Br]; 59.6

NCCC(N)=O

N-H: [NH]C(=O)CCN + hydrogen atom, [H]; 113.0
N-H: [NH]CCC(N)=O + hydrogen atom, [H]; 100.4
C-N: NCC[C]=O + amino radical, [NH2]; 99.9
C-H: NC[CH]C(N)=O + hydrogen atom, [H]; 96.0
C-H: N[CH]CC(N)=O + hydrogen atom, [H]; 92.4
C-C: [CH2]CN + N[C]=O; 89.9
C-N: amino radical, [NH2] + [CH2]CC(N)=O; 88.0
C-C: [CH2]N + [CH2]C(N)=O; 81.4

CC(=O)CN(C)C

C-H: [CH2]C(=O)CN(C)C + hydrogen atom, [H]; 95.6
C-H: [CH2]N(C)CC(C)=O + hydrogen atom, [H]; 93.1
C-C: methyl radical, [CH3] + CN(C)C[C]=O; 83.0
C-N: C[N]CC(C)=O + methyl radical, [CH3]; 78.4
C-H: CC(=O)[CH]N(C)C + hydrogen atom, [H]; 78.3
C-C: acetyl radical, C[C]=O + [CH2]N(C)C; 74.5
C-N: [CH2]C(C)=O + C[N]C; 73.0